**Conformers, computed (isolated molecules, atoms numbered as in the SMILES, hydrogens last, from a machine-learned potential, ±0.1 kcal/mol)**

O=C(/C=C\[C@H](O)c1ccco1)c1ccco1

conformer: shape, ΔE (kcal/mol)
- 1: O1-C2-C3-C4 19°; C3-C4-C5-O6 -71°; C4-C5-O6-H20 71°; C4-C5-C7-C8 125°; O1-C2-C12-C13 1°; hydrogen bond O6-H···O1 1.94 Å, 0.00
- 2: O1-C2-C3-C4 14°; C3-C4-C5-O6 -67°; C4-C5-O6-H20 71°; C4-C5-C7-C8 128°; O1-C2-C12-C13 1°; hydrogen bond O6-H···O1 1.91 Å, 0.03
- 3: O1-C2-C3-C4 -8°; C3-C4-C5-O6 47°; C4-C5-O6-H20 -57°; C4-C5-C7-C8 120°; O1-C2-C12-C13 -1°; hydrogen bond O6-H···O1 1.76 Å, 1.07
- 4: O1-C2-C3-C4 -5°; C3-C4-C5-O6 44°; C4-C5-O6-H20 -56°; C4-C5-C7-C8 118°; O1-C2-C12-C13 -2°; hydrogen bond O6-H···O1 1.75 Å, 1.10
- 5: O1-C2-C3-C4 7°; C3-C4-C5-O6 36°; C4-C5-O6-H20 -60°; C4-C5-C7-C8 29°; O1-C2-C12-C13 0°; hydrogen bond O6-H···O1 1.79 Å, 1.16

CCOc1cccc2nnncc12

- 1: C1-C2-O3-C4 -179°; C2-O3-C4-C5 0°, 0.00
- 2: C1-C2-O3-C4 79°; C2-O3-C4-C5 2°, 1.23